Computed positions (Å), relaxed molecules. Atoms in no particular order

atom	x (Å)	y (Å)	z (Å)
C1	0.092	-0.423	-0.606
C2	-0.972	2.283	0.413
C3	-1.383	2.725	1.746
H4	-2.855	1.239	0.004
H5	-2.006	-0.842	-0.798
H6	3.349	-3.236	-0.814
H7	-2.054	3.382	3.808
C8	1.839	-1.777	-1.177
H9	-1.126	3.107	-0.290
H10	1.818	-3.876	-1.467
H11	0.853	0.300	-0.310
C12	-1.312	-0.072	-0.489
H13	1.895	-3.391	0.214
H14	0.094	2.069	0.414
O15	2.588	-0.932	-1.609
N16	0.438	-1.570	-1.058
C17	-1.743	3.071	2.842
C18	-1.782	1.100	-0.041
C19	2.267	-3.159	-0.781

SMILES: C#CC/C=C\C=N\C(C)=O


atom	x (Å)	y (Å)	z (Å)
H1	0.208	-2.653	-1.442
C2	0.782	-1.761	-1.200
H3	-3.101	3.075	-0.347
N4	-1.717	2.122	0.836
F5	-0.093	-0.145	2.798
C6	-0.844	1.118	0.935
H7	-2.841	1.503	-2.263
H8	2.252	-0.653	1.304
H9	-1.213	-0.365	-2.059
H10	2.245	-2.819	0.034
C11	-2.255	1.375	-1.365
H12	3.040	-1.888	-1.252
C13	-0.144	1.106	2.266
C14	-2.405	2.248	-0.300
C15	-0.598	0.179	-0.080
C16	-1.343	0.335	-1.245
C17	2.185	-1.922	-0.580
C18	1.893	-0.677	0.281
C19	0.382	-0.951	0.054
H20	2.195	0.237	-0.229
H21	-0.651	1.765	2.966
H22	0.039	-1.638	0.828
F23	1.145	1.527	2.139
H24	0.835	-1.116	-2.077

SMILES: FC(F)c1ncccc1C1CCC1


atom	x (Å)	y (Å)	z (Å)
H1	1.568	0.054	-0.958
F2	-2.411	-1.628	-0.758
H3	-1.297	0.984	2.949
C4	2.278	-0.410	3.797
C5	-0.394	-0.037	-3.490
N6	0.059	1.035	-2.772
C7	0.929	0.259	-0.108
C8	-0.683	0.786	2.082
H9	3.051	0.261	3.419
H10	-2.161	1.376	0.664
H11	-1.629	1.769	-1.684
H12	2.389	-1.392	3.333
C13	-1.473	-1.624	-1.744
H14	0.754	1.730	-2.987
C15	1.423	0.036	1.178
H16	2.429	-0.333	1.302
H17	2.376	-0.505	4.873
H18	-2.502	-0.141	-2.855
C19	0.612	0.297	2.278
C20	-1.504	-0.299	-2.450
O21	0.985	0.118	3.569
C22	-0.357	0.737	-0.314
F23	-1.802	-2.608	-2.615
O24	-0.049	-0.535	-4.525
H25	-0.513	-1.870	-1.294
C26	-0.921	0.940	-1.691
C27	-1.155	1.003	0.803

SMILES: COc1ccc([C@H]2NC(=O)[C@H]2C(F)F)cc1


atom	x (Å)	y (Å)	z (Å)
C1	-1.698	0.318	0.645
H2	2.272	-2.069	-1.212
O3	0.040	0.280	-3.368
H4	0.808	-1.614	-0.323
C5	0.650	0.987	-1.354
H6	3.264	1.487	-1.453
C7	-0.379	-0.285	2.578
C8	1.763	0.004	-1.345
C9	3.024	0.434	-1.390
H10	-3.365	-1.894	2.617
N11	-0.217	1.127	-2.284
H12	-0.430	2.496	-0.290
C13	-2.573	-1.244	2.277
H14	-1.273	-1.669	3.937
C15	-1.397	-1.117	3.015
H16	3.849	-0.265	-1.376
H17	-1.827	0.853	-0.283
C18	0.486	1.914	-0.180
C19	-2.714	-0.524	1.100
H20	0.758	-1.737	-2.077
H21	-0.681	0.490	-3.965
H22	1.334	2.597	-0.142
C23	-0.530	0.435	1.392
C24	1.382	-1.443	-1.235
O25	0.530	1.229	1.059
H26	-3.619	-0.615	0.517
H27	0.538	-0.173	3.137

SMILES: C=C(C)/C(COc1ccccc1)=N\O


atom	x (Å)	y (Å)	z (Å)
H1	2.767	-0.417	3.779
C2	0.058	-0.591	-0.095
C3	-1.987	-0.218	-1.668
O4	-2.882	1.997	-1.678
H5	-2.708	-0.374	-0.867
H6	1.557	0.626	4.228
H7	-0.237	1.263	2.738
C8	1.426	-0.023	2.310
N9	-0.763	1.750	-2.435
H10	-2.420	-0.654	-2.570
C11	1.295	-1.180	0.192
H12	2.925	-1.371	1.563
H13	0.060	1.177	-2.416
N14	2.135	0.301	3.470
C15	-1.922	1.288	-1.904
H16	-1.426	0.775	0.665
H17	1.744	-1.870	-0.513
O18	0.215	-2.538	-2.968
C19	-0.198	-1.763	-2.205
C20	1.968	-0.903	1.369
C21	-0.672	-0.880	-1.344
H22	-0.662	2.745	-2.526
C23	0.199	0.571	2.028
C24	-0.475	0.292	0.846

SMILES: NC(=O)CC(=C=O)c1ccc(N)cc1


atom	x (Å)	y (Å)	z (Å)
H1	0.479	-0.155	2.122
H2	-1.932	-0.860	2.475
O3	1.679	1.007	-0.043
O4	-0.102	1.624	1.183
C5	0.958	1.872	0.390
H6	1.134	3.885	1.061
H7	2.000	3.515	-0.453
C8	-1.717	-0.138	1.702
C9	-0.548	-2.032	0.400
N10	0.563	-0.875	-2.143
C11	1.100	3.337	0.122
C12	-0.304	0.263	1.506
H13	0.814	-0.571	-3.067
C14	0.085	-2.147	-2.051
C15	-0.958	-0.617	0.480
H16	0.092	-3.750	-0.606
H17	0.229	3.685	-0.431
H18	-1.198	-0.124	-0.450
H19	-0.646	-2.598	1.321
H20	1.019	-0.436	-1.360
C21	-0.104	-2.690	-0.677
O22	-0.184	-2.822	-3.030
H23	-2.464	0.624	1.547

SMILES: CC(=O)O[C@H]1C[C@@H]1/C=C\C(N)=O


atom	x (Å)	y (Å)	z (Å)
H1	2.677	-0.413	-0.991
H2	-0.502	2.565	1.243
H3	0.314	1.476	-0.849
C4	-0.517	1.478	1.146
H5	2.286	-2.432	-2.442
C6	-2.618	0.139	1.390
H7	-0.278	1.060	2.125
C8	1.666	-0.784	-1.120
H9	-0.266	-0.883	-0.238
H10	-3.595	-0.159	1.039
H11	0.582	-2.580	-1.765
C12	-1.882	1.030	0.726
C13	0.700	-0.427	-0.032
O14	1.140	-0.639	-2.439
H15	-2.256	-0.310	2.306
H16	1.525	1.488	0.431
Cl17	1.288	-1.183	1.490
H18	-2.269	1.455	-0.196
C19	1.445	-1.956	-1.958
C20	0.559	1.073	0.137

SMILES: C=CCC[C@H](Cl)[C@H]1CO1


atom	x (Å)	y (Å)	z (Å)
H1	1.803	0.862	-0.209
H2	1.532	-0.407	-1.384
O3	-0.626	0.821	-1.988
H4	-2.798	-0.249	0.053
C5	-1.004	0.478	-0.893
F6	3.578	-0.906	0.215
F7	1.964	-2.380	0.175
C8	-0.014	-0.180	0.080
C9	1.433	-0.159	-0.329
O10	-0.419	-0.679	1.105
H11	2.126	-0.984	1.574
H12	-3.036	0.984	-1.216
C13	2.265	-1.097	0.503
S14	-2.423	1.994	0.847
H15	-1.974	1.244	1.857
C16	-2.408	0.661	-0.390

SMILES: O=C(CS)C(=O)CC(F)F